Enthalpies of isomers (calculated, isolated molecules, 298.15 K)

C10H14O2S (±1 kJ/mol)

| isomer | enthalpy above the lowest of these (kJ/mol) |
| --- | --- |
| C=C[C@H](OC/C=C\C#CC)[S@@](C)=O | 0.0 |
| C=C[C@H](OC/C=C\C#CC)[S@](C)=O | 5.7 |
| C=C[C@H](OC/C=C/C#CC)[S@@](C)=O | 9.5 |
| C=C[C@H](OC/C=C/C#CC)[S@](C)=O | 11.4 |

C7H9N (±0.8 kJ/mol)

| isomer | enthalpy above the lowest of these (kJ/mol) |
| --- | --- |
| CC#C/C=C\C=C\N | 0.0 |
| CC#C/C=C/C=C/N | 2.6 |
| CC#C/C=C\C=C/N | 2.9 |
| CC#C/C=C/C=C\N | 4.0 |

C9H18N2O3S2 (±1.1 kJ/mol)

| isomer | enthalpy above the lowest of these (kJ/mol) |
| --- | --- |
| CS(=O)(=O)[C@H]1SC[C@]2(CCO)CCN[C@]12N | 0.0 |
| CS(=O)(=O)[C@H]1SC[C@@]2(CCO)CCN[C@@]12N | 2.1 |
| CS(=O)(=O)[C@H]1SC[C@@]2(CCO)CCN[C@]12N | 33.8 |
| CS(=O)(=O)[C@H]1SC[C@]2(CCO)CCN[C@@]12N | 64.9 |

C14H20N2S (±1.1 kJ/mol)

| isomer | enthalpy above the lowest of these (kJ/mol) |
| --- | --- |
| c1cc(C[C@]23CCCSC[C@H]2CCN3)ccn1 | 0.0 |
| c1cc(C[C@]23CCCSC[C@@H]2CCN3)ccn1 | 5.6 |

C6H17BO4Si (±0.9 kJ/mol)

| isomer | enthalpy above the lowest of these (kJ/mol) |
| --- | --- |
| C[Si](C)(C)C[C@H](O)[C@@H](O)B(O)O | 0.0 |
| C[Si](C)(C)C[C@H](O)[C@H](O)B(O)O | 0.2 |

C9H9NO (±2 kJ/mol)

| isomer | enthalpy above the lowest of these (kJ/mol) |
| --- | --- |
| CC(=O)/C=C/c1ccncc1 | 0.0 |
| C=CC(=O)Cc1ccncc1 | 23.4 |
| O/C=C/C=N/c1ccccc1 | 32.8 |
| O/C=C/C=C/c1ccncc1 | 45.9 |
| N=C/C=C/Oc1ccccc1 | 67.1 |
| CC(=O)/C=C/C=C/C=C\C#N | 87.7 |
| N#CC/C=C/C=C/C=C/C=O | 115.5 |
| O/N=C/C=C/c1ccccc1 | 126.6 |
| C=C/N=C/C=C/c1ccco1 | 134.8 |
| C=C/C=N/Oc1ccccc1 | 171.4 |
| C#C/C=C/C=C/C=C/C(N)=O | 172.3 |
| C#CCCC(=O)/C=C/CC#N | 190.7 |

C3ClF3N2S (±1.9 kJ/mol)

| isomer | enthalpy above the lowest of these (kJ/mol) |
| --- | --- |
| FC(F)(F)c1nsc(Cl)n1 | 0.0 |
| FC(F)(F)c1nsnc1Cl | 8.9 |

C10H17ClN2O4 (±1.1 kJ/mol)

| isomer | enthalpy above the lowest of these (kJ/mol) |
| --- | --- |
| COC(=O)[C@H]1C[C@](C)(NC(C)=O)[C@@H](NO)[C@@H]1Cl | 0.0 |
| COC(=O)[C@H]1C[C@](C)(NC(C)=O)[C@H](NO)[C@@H]1Cl | 0.5 |
| COC(=O)[C@H]1C[C@](C)(NC(C)=O)[C@@H](NO)[C@H]1Cl | 2.0 |
| COC(=O)[C@H]1C[C@](C)(NC(C)=O)[C@H](NO)[C@H]1Cl | 2.6 |